# Computed heats of reaction (gas phase, 298.15 K, ±0.8 kcal/mol)

reaction,reaction enthalpy (kcal/mol),ΔG (kcal/mol)
CSc1ccc2ccc(F)cc2n1 + O[N+](=O)[O-] (nitric acid) → CSc1ccc2ccc(F)c([N+](=O)[O-])c2n1 + O (water),-21.3,-20.2
CSc1ccc2ccc(F)cc2n1 + ClCl (chlorine) → Fc1ccc2ccc(SCCl)nc2c1 + Cl (hydrogen chloride),-25.7,-24.7